**Computed enthalpies of isomers (gas phase, 298.15 K)**

C4H10NO2P (±1.5 kJ/mol)

isomer                    ΔH relative to the lowest isomer listed (kJ/mol)
CP(C)(=O)CC(N)=O          0
CP(C)NCC(=O)O             150
CP(C)[C@@H](N)C(=O)O      164
CC(=O)N[P@@H]CCO          172
CC(=O)O[P@@H]CCN          173
CC(=O)OC[P@@H]CN          242
CP(C)CC(=O)NO             320
CP(C)C/C(O)=N/O           331
CP(C)C[C@@H](O)N=O        429
CP(C)[C@@H](CO)N=O        451
CP(C)CC[N+](=O)[O-]       466
CC(C)C[P@@H][N+](=O)[O-]  475

C6H11NO2 (±1.7 kJ/mol)

isomer                     ΔH relative to the lowest isomer listed (kJ/mol)
CCC(=O)CCC(N)=O            0
CC(C)(C)C(=O)C(N)=O        11
CC[C@@H]1C[C@H](N)C(=O)O1  33
C=C(C)N(CC)C(=O)O          50
CC(=O)CC(=O)N(C)C          61
CCC(=O)C(=O)N(C)C          80
CN(C)C(=O)CCC=O            84
CCC(=O)CC(=O)CN            86
CCN(C(=O)O)C1CC1           88
COC1(C(N)=O)CCC1           125
CO[C@H]1C[C@@H](C(N)=O)C1  133
C1C[C@@H]2CNCO[C@@H]2O1    135

C6H9NO3S (±0.9 kJ/mol)

isomer                            ΔH relative to the lowest isomer listed (kJ/mol)
CS(=O)(=O)[C@@H]1CO[C@@H](C#N)C1  0
CS(=O)(=O)[C@@H]1CO[C@H](C#N)C1   2

C10H13O3P (±1 kJ/mol)

isomer                           ΔH relative to the lowest isomer listed (kJ/mol)
CP(C)[C@@H](O)/C=C/C(=O)c1ccco1  0
CP(C)[C@@H](O)/C=C\C(=O)c1ccco1  2

C13H24N2O3S2 (±1.3 kJ/mol)

isomer                                             ΔH relative to the lowest isomer listed (kJ/mol)
CN[C@@H]1CSS[C@H]1[C@@H](CO)NC(=O)[C@@H]1CCCCOC1   0
CN[C@@H]1CSS[C@@H]1[C@@H](CO)NC(=O)[C@H]1CCCCOC1   1
CN[C@@H]1CSS[C@@H]1[C@H](CO)NC(=O)[C@H]1CCCCOC1    7
CN[C@@H]1CSS[C@@H]1[C@@H](CO)NC(=O)[C@@H]1CCCCOC1  12

C11H13N7O2S (±1.3 kJ/mol)

isomer                                              ΔH relative to the lowest isomer listed (kJ/mol)
N[C@@H]1CS[C@@H](C#CNc2ccnnn2)[C@H]1C(/C=N/O)=N/O   0
N[C@@H]1CS[C@@H](C#CNc2ccnnn2)[C@@H]1C(/C=N/O)=N\O  10
N[C@@H]1CS[C@@H](C#CNc2ccnnn2)[C@@H]1C(/C=N\O)=N/O  19
N[C@@H]1CS[C@@H](C#CNc2ccnnn2)[C@H]1C(/C=N\O)=N\O   24

C7H9ClO2 (±0.8 kJ/mol)

isomer                     ΔH relative to the lowest isomer listed (kJ/mol)
CC(=O)[C@@H](C=O)/C=C/CCl  0
CC(=O)[C@@H](C=O)/C=C\CCl  4

C11H15ClNOP (±3 kJ/mol)

isomer                     ΔH relative to the lowest isomer listed (kJ/mol)
CP(C)CC(=N)OCc1ccc(Cl)cc1  0
CP(C)COC(=N)Cc1ccc(Cl)cc1  16